**Computed bond strengths of O=C(O)C(O)C(=O)O (isolated molecules, 298.15 K, from a machine-learned potential, ±1.9 kJ/mol)**

bond,radicals formed,bond dissociation enthalpy (kJ/mol)
C-O,O=[C]C(O)C(=O)O + hydroxyl radical ([OH]),470
C-C,O=[C]O + O=C(O)[CH]O,318
C-O,O=C(O)[CH]C(=O)O + hydroxyl radical ([OH]),374
O-H,[O]C(=O)C(O)C(=O)O + hydrogen atom ([H]),480
C-H,O=C(O)[C](O)C(=O)O + hydrogen atom ([H]),339
O-H,[O]C(C(=O)O)C(=O)O + hydrogen atom ([H]),477